Geometry, calculated (gas phase, Å, at the energy minimum)

31
C13H14ClNO2
O -1.11 -0.37 0.41
H -2.11 3.20 1.23
H -0.23 -0.23 2.92
H 0.19 -1.92 -0.05
H -2.56 1.42 0.99
C -1.81 2.19 0.98
C -0.83 -1.58 -0.26
C -1.76 -0.51 -3.85
H 0.37 0.57 -0.68
C -1.57 -0.46 -2.37
H -1.87 0.42 -1.83
C 3.14 -0.55 3.02
H 1.60 -0.85 4.49
Cl 4.41 -0.97 4.12
C -1.05 -1.51 -1.74
C -0.03 0.55 0.34
H 2.65 0.42 -0.17
H 0.21 2.69 0.69
N -2.31 0.62 -4.38
H -0.77 -2.38 -2.33
C 0.80 -0.22 2.59
C 2.42 0.15 0.85
C -0.54 1.91 0.69
H -1.50 -2.33 0.16
H 4.48 -0.19 1.40
H -2.64 1.37 -3.80
H -2.51 0.63 -5.36
C 3.45 -0.19 1.72
O -1.44 -1.46 -4.54
C 1.82 -0.57 3.47
C 1.09 0.14 1.28

Structure: C=C[C@H](OC/C=C/C(N)=O)c1ccc(Cl)cc1

35
C14H17NO3
H -0.11 -4.02 1.56
H -3.19 -4.90 3.13
C -2.30 -4.52 2.65
H -0.33 5.40 -2.15
C -0.78 -0.24 1.18
C 0.44 -0.77 0.75
C -1.51 -2.42 1.89
H -0.36 -0.20 -1.65
C 2.21 0.89 1.25
H 3.97 1.27 2.35
H 1.22 -0.03 -2.42
H -2.15 -5.03 1.69
C -0.11 1.58 -2.78
H -0.54 1.26 -3.72
C -1.75 -1.05 1.75
O -1.16 3.53 -4.55
H 2.24 -0.49 -0.37
H 4.12 0.05 0.97
H 0.31 3.25 -1.58
H -1.07 5.85 -3.65
H 1.59 1.57 1.82
C -0.31 -2.97 1.46
C 3.50 0.73 1.54
C -0.69 3.85 -3.47
N -0.65 5.15 -3.06
C 1.51 0.13 0.17
O -2.52 -3.13 2.46
C 0.65 -2.13 0.89
O 0.96 1.10 -0.71
C 0.43 0.52 -1.89
H -0.97 0.82 1.06
C -0.11 2.88 -2.50
H -2.69 -0.65 2.08
H 1.59 -2.57 0.55
H -1.44 -4.69 3.29

Structure: C=C[C@H](OC/C=C/C(N)=O)c1ccc(OC)cc1

35
C14H17NO3
O 0.99 -3.82 1.73
H 1.60 1.22 -2.00
C 0.13 1.15 -0.46
H 1.76 -4.54 -0.68
H 2.87 -0.62 -1.72
H -3.13 2.44 3.19
C -0.77 1.76 2.13
C -2.44 1.85 3.79
C 0.56 1.99 1.77
H -1.89 0.53 -0.82
H 2.00 -0.81 -0.19
H 2.68 -2.97 -2.22
C -0.87 0.30 -3.79
O 0.81 -0.68 -1.88
C 0.82 -3.17 0.71
C 2.01 -1.10 -1.24
H -0.65 -0.75 -3.77
H -0.55 2.20 -2.94
C -1.19 0.93 -0.09
N -0.07 -2.15 0.62
C -0.32 1.14 -2.91
C 2.12 -2.59 -1.37
C -1.65 1.23 1.19
H -0.56 -1.87 1.45
H 1.23 2.40 2.51
C 1.00 1.69 0.49
H -1.55 0.67 -4.55
H 2.03 1.87 0.23
H -2.70 0.79 3.71
C 0.63 0.73 -1.82
O -1.10 2.08 3.40
H -0.18 -1.63 -0.23
C 1.59 -3.48 -0.53
H -2.51 2.16 4.83
H -2.69 1.05 1.44

Structure: C=C[C@H](OC/C=C\C(N)=O)c1ccc(OC)cc1

31
C13H15NO2
H -1.51 -3.19 2.41
C -0.62 -2.82 1.93
H 0.80 1.27 -1.26
H 0.69 2.35 4.20
H 2.54 -1.47 0.18
H 1.95 0.71 0.67
H -0.25 -0.10 -0.94
C 0.27 -3.71 1.34
C -1.67 1.87 -2.54
C 1.03 0.53 1.25
O 0.05 0.54 -3.50
O -0.04 1.23 0.64
H 2.02 0.58 3.20
H 0.07 -4.77 1.36
H -2.17 2.18 -5.03
N -1.43 1.51 -4.90
C 1.41 -3.22 0.71
H -0.93 1.17 -5.69
C -0.93 1.25 -3.66
C 0.78 -0.96 1.27
H -0.29 2.51 2.64
C -1.29 1.74 -1.27
C 1.66 -1.85 0.68
H -2.55 2.46 -2.78
H -1.06 -0.76 2.36
H -1.88 2.23 -0.50
C 0.50 2.03 3.19
H 2.11 -3.91 0.24
C -0.12 0.97 -0.75
C 1.23 1.06 2.64
C -0.37 -1.45 1.90

Structure: C=C[C@H](OC/C=C\C(N)=O)c1ccccc1